## Reaction energies (computed, gas phase, 298.15 K, ±3 kJ/mol)

reaction: heat of reaction (kJ/mol)
C=Cc1ccc(-c2ccccc2)cc1 + methane, C = ethylene, C=C + (4-methylphenyl)benzene, Cc1ccc(-c2ccccc2)cc1: 29.6
C=Cc1ccc(-c2ccccc2)cc1 + bromine, BrBr = BrCC(Br)c1ccc(-c2ccccc2)cc1: -111.0
C=Cc1ccc(C(=O)N=[N+]=[N-])cc1 + hydrogen chloride, Cl = CC(Cl)c1ccc(C(=O)N=[N+]=[N-])cc1: -57.7
C=Cc1ccc(C(=O)N=[N+]=[N-])cc1 + acetylene, C#C = C=Cc1ccc(C(=O)n2ccnn2)cc1: -236.9
C=Cc1ccc(C(=O)O)cc1 = styrene, C=Cc1ccccc1 + carbon dioxide, O=C=O: -15.6
C=Cc1ccc(C(=O)O)cc1 + water, O = O=C(O)c1ccc(CCO)cc1: -31.1
C=Cc1ccc(C(C)=O)cc1 + methylamine, CN = C=Cc1ccc(C(C)=NC)cc1 + water, O: 1.5
C=Cc1ccc(C(C)=O)cc1 + hydrogen, [H][H] = C=Cc1ccc(C(C)O)cc1: -50.2
C=Cc1ccc(C(C)C)cc1 + hydrogen chloride, Cl = CC(C)c1ccc(C(C)Cl)cc1: -59.4
C=Cc1ccc(C(C)C)cc1 + chlorine, ClCl = C=Cc1ccc(C(C)C)cc1Cl + hydrogen chloride, Cl: -121.7
C=Cc1ccc(C=O)cc1 + hydrogen peroxide, OO = C=Cc1ccc(C(=O)O)cc1 + water, O: -364.9
C=Cc1ccc(C=O)cc1 + chlorine, ClCl = C=Cc1ccc(C=O)c(Cl)c1 + hydrogen chloride, Cl: -114.8
C=Cc1ccc(CC)cc1 + chlorine, ClCl = C=Cc1ccc(C(C)Cl)cc1 + hydrogen chloride, Cl: -125.8
C=Cc1ccc(CC)cc1 + hydrogen bromide, Br = CCc1ccc(CCBr)cc1: -63.4
C=Cc1ccc(CN)cc1 + 1,3-butadiene, C=CC=C = NCc1ccc(C2CC=CCC2)cc1: -156.4
C=Cc1ccc(CN)cc1 + hydrogen, [H][H] = CCc1ccc(CN)cc1: -117.7
C=Cc1ccc(N(C)C)cc1 + chlorine, ClCl = C=Cc1ccc(N(C)CCl)cc1 + hydrogen chloride, Cl: -138.7
C=Cc1ccc(N(C)C)cc1 + hydrogen chloride, Cl = CC(Cl)c1ccc(N(C)C)cc1: -59.4
C=Cc1ccc(NC(C)=O)cc1 + chlorine, ClCl = C=Cc1ccc(NC(=O)CCl)cc1 + hydrogen chloride, Cl: -113.4
C=Cc1ccc(NC(C)=O)cc1 + chlorine, ClCl = C=Cc1ccc(NC(C)=O)c(Cl)c1 + hydrogen chloride, Cl: -127.4
C=Cc1ccc(OP(=O)(OC)OC)cc1 + water, O = C=Cc1ccc(OP(=O)(O)OC)cc1 + methanol, CO: 12.6
C=Cc1ccc(OP(=O)(OC)OC)cc1 + 1,3-butadiene, C=CC=C = COP(=O)(OC)Oc1ccc(C2CC=CCC2)cc1: -156.5
CC#Cc1ccc([Si](C)(C)C)cc1 + chlorine, ClCl = C[Si](C)(C)c1ccc(C#CCCl)cc1 + hydrogen chloride, Cl: -100.2
CC#Cc1ccc([Si](C)(C)C)cc1 + methane, C = propyne, C#CC + Cc1ccc([Si](C)(C)C)cc1: 32.1